Bonds broken and formed (calculated, isolated molecules, 298.15 K, bond dissociation enthalpies in kJ/mol, ±2 kJ/mol)

C=C(C)C1CN1C(=O)OC + C -> COC(C)=O + C=C(C)C1CN1; broken C-N in C=C(C)C1CN1C(=O)OC 376.5, C-H in C 438.0; formed C-C in COC(C)=O 395.3, N-H in C=C(C)C1CN1 396.0; ΔH 814.5 - 791.3 = 23.2 kJ/mol

CC(C)C(O)C(=O)OC[N+](=O)[O-] + C -> CC(C)(C)C(O)C(=O)OC[N+](=O)[O-] + [H][H]; broken C-H in CC(C)C(O)C(=O)OC[N+](=O)[O-] 406.0, C-H in C 438.0; formed C-C in CC(C)(C)C(O)C(=O)OC[N+](=O)[O-] 361.7, H-H in [H][H] 435.4; ΔH 844.0 - 797.1 = 46.9 kJ/mol

N#CCC(=O)c1ccc(C#N)cc1 + Cl -> N#Cc1ccc(C(=O)CCl)cc1 + C#N; broken C-C in N#CCC(=O)c1ccc(C#N)cc1 465.0, Cl-H in Cl 431.1; formed C-Cl in N#Cc1ccc(C(=O)CCl)cc1 314.1, C-H in C#N 528.3; ΔH 896.1 - 842.4 = 53.7 kJ/mol

N#CC(S)CC=O + Br -> N#CC(Br)CC=O + S; broken C-S in N#CC(S)CC=O 267.0, Br-H in Br 364.7; formed C-Br in N#CC(Br)CC=O 239.6, S-H in S 380.5; ΔH 631.7 - 620.1 = 11.6 kJ/mol